Isomers of C5H7FN4O (calculated, gas phase, 298.15 K, from a machine-learned potential, ±0.5 kcal/mol)

isomer	enthalpy above the lowest of these (kcal/mol)
Cc1nnc(F)n1CNC=O	23.2
NNc1ccnc(OCF)n1	30.7
CN(CF)c1ncnc(O)n1	0.0